Relaxed molecules, computed positions (Å). Atoms in no particular order

atom	x (Å)	y (Å)	z (Å)
H1	-0.40	0.93	-2.47
H2	-3.21	-3.26	5.18
C3	-1.20	-1.44	1.55
O4	2.61	0.44	-1.72
C5	-0.06	-0.52	-0.43
C6	0.00	3.59	-0.74
H7	-2.12	-1.58	1.01
H8	0.81	-0.79	1.57
H9	-0.47	-1.76	3.46
C10	1.72	0.94	-2.35
H11	2.94	1.21	-5.31
C12	-2.31	-2.74	4.88
H13	-1.44	-3.36	5.07
O14	-3.44	-2.52	2.78
C15	3.04	0.92	-4.27
H16	3.84	1.48	-3.79
H17	0.37	3.30	-2.79
C18	-2.43	-2.38	3.42
C19	0.24	2.85	-1.82
N20	-1.28	-1.86	2.88
O21	0.17	0.88	-0.49
H22	3.25	-0.14	-4.18
C23	0.35	1.35	-1.79
C24	-0.10	-0.93	0.99
H25	-2.22	-1.83	5.48
H26	-1.01	-0.76	-0.93
H27	-0.07	4.66	-0.82
H28	0.75	-1.04	-0.96
H29	-0.13	3.13	0.23
O30	1.78	1.23	-3.66

SMILES: C=C[C@H](OC/C=C/NC(C)=O)C(=O)OC


atom	x (Å)	y (Å)	z (Å)
Br1	1.52	-1.52	0.90
C2	-2.89	-1.89	0.22
C3	2.18	1.51	-0.29
H4	-2.86	-2.20	1.26
H5	0.48	-0.48	-1.08
C6	0.81	1.19	0.26
O7	-1.58	-1.53	-0.22
H8	0.78	1.37	1.34
O9	2.13	1.30	-1.70
H10	3.01	1.38	-2.05
H11	-3.20	-2.70	-0.42
H12	-3.57	-1.04	0.12
C13	-1.03	-0.51	0.45
H14	0.07	1.85	-0.20
C15	0.38	-0.23	-0.03
H16	2.93	0.87	0.17
O17	-1.59	0.11	1.32
H18	2.42	2.55	-0.07

SMILES: COC(=O)[C@H](Br)CCO